Calculated reaction energies (gas phase, 298.15 K, machine-learned potential, ±0.6 kcal/mol)

{"reaction": "Cc1csc(S)n1 + chlorine, ClCl ⇌ Sc1nc(CCl)cs1 + hydrogen chloride, Cl", "type": "chlorination of a saturated carbon", "reaction_enthalpy_kcal_per_mol": -25.7, "delta_g_kcal_per_mol": -25.2}
{"reaction": "Cc1csc(S)n1 + nitric acid, O[N+](=O)[O-] ⇌ Cc1nc(S)sc1[N+](=O)[O-] + water, O", "type": "nitration of the aromatic ring with nitric acid", "reaction_enthalpy_kcal_per_mol": -25.0, "delta_g_kcal_per_mol": -23.6}
{"reaction": "NCC1=CCCS1(=O)=O + chlorine, ClCl ⇌ NCC1=CCC(Cl)S1(=O)=O + hydrogen chloride, Cl", "type": "chlorination of a saturated carbon", "reaction_enthalpy_kcal_per_mol": -24.6, "delta_g_kcal_per_mol": -23.7}
{"reaction": "NCC1=CCCS1(=O)=O + methane, C ⇌ CC1=CCCS1(=O)=O + methylamine, CN", "type": "exchange of groups with methane", "reaction_enthalpy_kcal_per_mol": 3.9, "delta_g_kcal_per_mol": 1.8}
{"reaction": "NCC1=CCCS1(=O)=O + chlorine, ClCl ⇌ NC(Cl)C1=CCCS1(=O)=O + hydrogen chloride, Cl", "type": "chlorination of a saturated carbon", "reaction_enthalpy_kcal_per_mol": -31.3, "delta_g_kcal_per_mol": -30.1}
{"reaction": "NCC1=CCCS1(=O)=O + bromine, BrBr ⇌ NCC1(Br)C(Br)CCS1(=O)=O", "type": "addition of bromine to the C=C bond", "reaction_enthalpy_kcal_per_mol": -22.9, "delta_g_kcal_per_mol": -10.1}
{"reaction": "CS(=O)(=O)C1CC1Br + chlorine, ClCl ⇌ O=S(=O)(CCl)C1CC1Br + hydrogen chloride, Cl", "type": "chlorination of a saturated carbon", "reaction_enthalpy_kcal_per_mol": -22.6, "delta_g_kcal_per_mol": -21.8}
{"reaction": "CS(=O)(=O)C1CC1Br + hydrogen chloride, Cl ⇌ CS(=O)(=O)C1CC1Cl + hydrogen bromide, Br", "type": "exchange of bromine for chlorine", "reaction_enthalpy_kcal_per_mol": 1.8, "delta_g_kcal_per_mol": 1.8}
{"reaction": "CS(=O)(=O)C1CC1Br ⇌ CS(=O)(=O)C1=CC1 + hydrogen bromide, Br", "type": "loss of hydrogen bromide", "reaction_enthalpy_kcal_per_mol": 45.4, "delta_g_kcal_per_mol": 33.7}
{"reaction": "CS(=O)(=O)C1CC1Br + hydrogen, [H][H] ⇌ CC(CBr)S(C)(=O)=O", "type": "opening of the three-membered ring with hydrogen", "reaction_enthalpy_kcal_per_mol": -38.0, "delta_g_kcal_per_mol": -30.0}
{"reaction": "C#CC1C=CNC=C1 + bromine, BrBr ⇌ C#CC1C=CNC(Br)C1Br", "type": "addition of bromine to the C=C bond", "reaction_enthalpy_kcal_per_mol": -26.8, "delta_g_kcal_per_mol": -15.0}
{"reaction": "C#CC1C=CNC=C1 + water, O ⇌ C#CC1C=CNCC1O", "type": "addition of water to the C=C bond", "reaction_enthalpy_kcal_per_mol": -7.7, "delta_g_kcal_per_mol": 4.4}
{"reaction": "C#CC1C=CNC=C1 + methane, C ⇌ acetylene, C#C + CC1C=CNC=C1", "type": "exchange of groups with methane", "reaction_enthalpy_kcal_per_mol": 4.8, "delta_g_kcal_per_mol": 5.0}
{"reaction": "C#CC1C=CNC=C1 + hydrogen bromide, Br ⇌ C#CC1C=CNCC1Br", "type": "addition of hydrogen bromide to the C=C bond", "reaction_enthalpy_kcal_per_mol": -11.8, "delta_g_kcal_per_mol": -0.5}